# Molecules in contact, computed (isolated molecules, best geometry found, against the relaxed molecules far apart, from a machine-learned potential, ±0.1 kcal/mol)

{"pair": "methanethiol (CS) with methyl formate (COC=O)", "binding_energy_kcal_per_mol": 3.1, "closest_contact": "H···O 2.39 Å"}